## Geometry, computed (gas phase, Å, at the energy minimum)

11
C4H3F2NS
C 0.368 0.026 -0.124
C -0.893 -0.085 0.512
F 0.036 -0.918 -2.238
C -0.717 -0.179 1.865
H 1.630 0.225 -1.855
N 1.431 0.020 0.655
H -1.467 -0.274 2.632
C 0.577 0.152 -1.598
F -0.071 1.251 -2.066
H -1.841 -0.094 0.000
S 0.945 -0.124 2.216
SMILES: FC(F)c1ccsn1